**Geometry and vibrations (computed, isolated molecules, Å, at the energy minimum)**

C1=C[C@H]([C@H]2CO2)CCC1, C8H12O:

Harmonic vibrations (cm^-1): 78, 87, 172, 247, 290, 317, 431, 453, 489, 552, 667, 733, 818, 851, 872, 892, 912, 951, 972, 993, 1000, 1068, 1084, 1093, 1120, 1145, 1159, 1168, 1189, 1224, 1252, 1281, 1285, 1288, 1337, 1372, 1383, 1388, 1430, 1454, 1483, 1495, 1503, 1534, 1700, 3005, 3017, 3020, 3033, 3066, 3088, 3092, 3109, 3118, 3142, 3167, 3204
Zero-point energy: 486.1 kJ/mol
Entropy at 298.15 K (vibrations below 60 cm^-1 counted as 60): 374.1 J/(mol K)
Rotational constants (GHz): 3.899, 1.031, 0.866

21
C8H12O
H -1.0348 -3.2133 0.0663
C -0.0686 -0.1124 1.2781
H 0.6452 -3.9506 -0.0340
H -0.2137 0.3198 -2.1237
C -0.0054 -3.1150 -0.2563
H -1.5753 1.7870 -0.5769
O 0.1604 -2.5526 -1.5629
C 0.1137 0.5820 -1.1178
H -0.3108 2.6846 -1.4006
C 0.1016 1.1578 1.6518
H 1.6299 -1.6603 -0.3327
H 0.2568 1.3813 2.7006
H -1.3066 -0.8149 -0.3108
C -0.2569 -0.5413 -0.1527
H 1.0944 2.6994 0.5684
C 0.0782 2.3117 0.6912
H 1.2040 0.6769 -1.1462
C 0.5541 -1.7774 -0.4289
C -0.4918 1.9030 -0.6627
H -0.5052 3.1285 1.1200
H -0.0691 -0.8942 2.0299

CN[C@H]1CCC[C@H](C[C@H]2C[C@H](C[N+](=O)[O-])CO2)C[C@@H]1Br, C14H25BrN2O3:

Harmonic vibrations (cm^-1): 9, 12, 26, 30, 52, 75, 84, 120, 129, 137, 153, 189, 196, 209, 224, 233, 266, 284, 292, 319, 335, 385, 420, 455, 458, 474, 485, 496, 519, 582, 597, 644, 668, 702, 789, 797, 822, 830, 837, 851, 872, 893, 909, 925, 928, 930, 983, 995, 1006, 1030, 1048, 1069, 1080, 1087, 1092, 1116, 1119, 1129, 1134, 1146, 1148, 1156, 1165, 1189, 1199, 1208, 1224, 1238, 1253, 1254, 1263, 1278, 1293, 1308, 1313, 1326, 1329, 1334, 1354, 1360, 1365, 1367, 1371, 1381, 1401, 1405, 1408, 1410, 1412, 1420, 1441, 1461, 1473, 1483, 1484, 1489, 1496, 1499, 1503, 1506, 1513, 1529, 1535, 1605, 2946, 2977, 2981, 2998, 3016, 3026, 3029, 3034, 3037, 3041, 3056, 3063, 3068, 3077, 3078, 3084, 3093, 3095, 3100, 3112, 3122, 3128, 3131, 3170, 3510
Zero-point energy: 1033.6 kJ/mol
Entropy at 298.15 K (vibrations below 60 cm^-1 counted as 60): 626.7 J/(mol K)
Rotational constants (GHz): 0.447, 0.128, 0.107

45
C14H25BrN2O3
N 2.6869 1.2945 3.4266
C -1.3328 -1.8799 -3.8431
H -1.3733 -1.4581 -4.8469
C -0.0508 0.9571 -0.0778
H 2.1232 0.3383 1.2026
C -1.1876 0.6158 -1.0442
Br 1.8499 -1.7209 2.5129
N -1.9835 -3.9825 -2.6642
C 0.7862 2.9189 1.4038
H -1.2500 1.4025 -1.8012
C 1.3014 1.0055 3.0690
O 0.1991 -0.7270 -2.4627
H -2.9939 -1.3981 -2.4706
H -1.2158 2.5621 0.7418
H -2.3231 -0.0121 -3.3453
C -1.0434 -0.7039 -1.7648
H 3.2208 0.4402 3.3207
H 0.8412 3.0186 3.5584
C -2.0789 -0.9558 -2.8586
H 0.8540 -1.7131 -4.1186
H 2.4033 2.7393 4.9247
H 3.9069 1.8410 5.0242
C -1.9081 -3.2863 -3.9833
C 0.5485 2.3088 2.7849
C 0.1220 -1.8464 -3.3261
H 0.3584 -2.7619 -2.7756
H -0.0474 -1.0494 0.6713
O -2.9722 -3.7747 -1.9745
H -1.2794 -3.9112 -4.6110
H 2.3865 1.0795 5.5338
H -0.1223 3.0354 -0.5415
C -0.2008 2.4144 0.3544
H -0.8513 0.0729 1.7480
H -2.9259 -3.2553 -4.3600
H 0.7798 0.4919 3.8909
C 2.8464 1.7531 4.7996
H -1.0643 -1.5425 -1.0557
O -1.0406 -4.6907 -2.3431
H 0.6731 4.0017 1.4750
H -0.5226 2.1413 2.9216
H -2.1405 0.6140 -0.5052
C 1.3071 0.0662 1.8700
C 0.0091 -0.0440 1.0824
H 1.8180 2.7415 1.0909
H 0.8870 0.8595 -0.6336